Bond lengths and angles, computed (isolated molecules, atoms numbered as in the SMILES, hydrogens last)

**OCCc1c(NO)cccc1NO[C@@H](C#Cn1cnnc1)CO**

| bond | length (Å) |
| --- | --- |
| O1-C2 | 1.423 |
| C2-C3 | 1.526 |
| C3-C4 | 1.505 |
| C4:C5 | 1.408 |
| C5-N6 | 1.411 |
| N6-O7 | 1.414 |
| C5:C8 | 1.397 |
| C8:C9 | 1.387 |
| C9:C10 | 1.388 |
| C10:C11 | 1.391 |
| C11-N12 | 1.447 |
| N12-O13 | 1.458 |
| O13-C14 | 1.424 |
| C14-C15 | 1.470 |
| C15#C16 | 1.203 |
| C16-N17 | 1.354 |
| N17:C18 | 1.370 |
| C18:N19 | 1.300 |
| N19:N20 | 1.391 |
| N20:C21 | 1.298 |
| C14-C22 | 1.522 |
| C22-O23 | 1.409 |
| C11:C4 | 1.400 |
| C21:N17 | 1.376 |

| angle | value (degrees) |
| --- | --- |
| O1-C2-C3 | 112.7 |
| C2-C3-C4 | 112.4 |
| C3-C4-C5 | 119.8 |
| C3-C4-C11 | 122.4 |
| C5-C4-C11 | 117.8 |
| C4-C5-N6 | 117.8 |
| C4-C5-C8 | 120.7 |
| N6-C5-C8 | 121.2 |
| C5-N6-O7 | 113.1 |
| C5-C8-C9 | 120.1 |
| C8-C9-C10 | 120.1 |
| C9-C10-C11 | 119.7 |
| C10-C11-N12 | 114.6 |
| C10-C11-C4 | 121.6 |

**OCCc1c(OCC2CC2)oc(OC(F)(F)F)c1Br**

| bond | length (Å) |
| --- | --- |
| O1-C2 | 1.416 |
| C2-C3 | 1.525 |
| C3-C4 | 1.490 |
| C4:C5 | 1.355 |
| C5-O6 | 1.332 |
| O6-C7 | 1.447 |
| C7-C8 | 1.493 |
| C8-C9 | 1.504 |
| C9-C10 | 1.501 |
| C5:O11 | 1.368 |
| O11:C12 | 1.358 |
| C12-O13 | 1.355 |
| O13-C14 | 1.367 |
| C14-F15 | 1.325 |
| C14-F16 | 1.315 |
| C14-F17 | 1.326 |
| C12:C18 | 1.349 |
| C18-Br19 | 1.858 |
| C18:C4 | 1.442 |
| C10-C8 | 1.504 |

| angle | value (degrees) |
| --- | --- |
| O1-C2-C3 | 112.3 |
| C2-C3-C4 | 111.7 |
| C3-C4-C5 | 127.9 |
| C3-C4-C18 | 127.7 |
| C5-C4-C18 | 104.4 |
| C4-C5-O6 | 131.0 |
| C4-C5-O11 | 112.0 |
| O6-C5-O11 | 116.9 |
| C5-O6-C7 | 114.9 |
| O6-C7-C8 | 112.3 |
| C7-C8-C9 | 117.9 |
| C7-C8-C10 | 119.5 |
| C9-C8-C10 | 59.8 |
| C8-C9-C10 | 60.1 |

**OCCc1c(OCc2ccc(B(O)O)c(F)c2)c(Cl)cn1CO**

| bond | length (Å) |
| --- | --- |
| O1-C2 | 1.429 |
| C2-C3 | 1.525 |
| C3-C4 | 1.491 |
| C4:C5 | 1.378 |
| C5-O6 | 1.366 |
| O6-C7 | 1.438 |
| C7-C8 | 1.501 |
| C8:C9 | 1.398 |
| C9:C10 | 1.388 |
| C10:C11 | 1.404 |
| C11-B12 | 1.571 |
| B12-O13 | 1.360 |
| B12-O14 | 1.358 |
| C11:C15 | 1.388 |
| C15-F16 | 1.357 |
| C15:C17 | 1.382 |
| C5:C18 | 1.421 |
| C18-Cl19 | 1.716 |
| C18:C20 | 1.371 |
| C20:N21 | 1.367 |
| N21-C22 | 1.449 |
| C22-O23 | 1.392 |
| N21:C4 | 1.380 |
| C17:C8 | 1.392 |

| angle | value (degrees) |
| --- | --- |
| O1-C2-C3 | 112.1 |
| C2-C3-C4 | 114.6 |
| C3-C4-C5 | 129.0 |
| C3-C4-N21 | 123.9 |
| C5-C4-N21 | 107.1 |
| C4-C5-O6 | 124.7 |
| C4-C5-C18 | 107.6 |
| O6-C5-C18 | 127.7 |
| C5-O6-C7 | 114.1 |
| O6-C7-C8 | 111.7 |
| C7-C8-C9 | 120.6 |
| C7-C8-C17 | 120.3 |
| C9-C8-C17 | 119.1 |
| C8-C9-C10 | 120.3 |

**OCCc1c[nH]c2c1SCC2**

| bond | length (Å) |
| --- | --- |
| O1-C2 | 1.416 |
| C2-C3 | 1.525 |
| C3-C4 | 1.494 |
| C4:C5 | 1.381 |
| C5:N6 | 1.378 |
| N6:C7 | 1.366 |
| C7:C8 | 1.367 |
| C8-S9 | 1.755 |
| S9-C10 | 1.837 |
| C10-C11 | 1.539 |
| C8:C4 | 1.423 |
| C11-C7 | 1.490 |

| angle | value (degrees) |
| --- | --- |
| O1-C2-C3 | 111.7 |
| C2-C3-C4 | 111.2 |
| C3-C4-C5 | 127.2 |
| C3-C4-C8 | 127.5 |
| C5-C4-C8 | 105.3 |
| C4-C5-N6 | 109.2 |
| C5-N6-C7 | 108.7 |
| N6-C7-C8 | 108.0 |
| N6-C7-C11 | 134.6 |
| C8-C7-C11 | 116.9 |
| C7-C8-S9 | 113.1 |
| C7-C8-C4 | 108.9 |
| S9-C8-C4 | 137.9 |
| C8-S9-C10 | 89.1 |